Geometry of C=CC[C@@H](C=C)OC/C=C\C(=C)C, C12H18O, calculated (gas phase, Å, at the energy minimum)

31
C=CC[C@@H](C=C)OC/C=C\C(=C)C
H -2.157 2.263 1.132
C 0.664 1.648 -0.829
H 1.323 1.367 -0.006
C 0.023 -1.546 -2.489
C -1.099 2.114 0.941
H -0.962 0.243 3.029
H -1.778 1.691 3.588
H -1.470 2.016 -1.109
C -0.420 -2.919 -2.094
H -0.144 1.331 4.160
C 0.939 2.681 2.207
H 1.095 2.515 -1.331
C 1.370 -1.456 0.835
C -0.244 2.059 2.138
H 0.437 -1.323 1.370
H 1.546 2.624 3.101
O 0.628 0.628 -1.820
C -0.806 1.289 3.298
H 1.310 3.278 1.387
H 2.217 -1.825 1.395
C 0.317 -0.657 -1.286
C -0.714 1.958 -0.333
H -1.884 -4.435 -2.091
H 2.399 -1.296 -0.990
H 0.932 -1.596 -3.094
H -0.745 -1.060 -3.092
C -1.606 -3.440 -2.405
H -2.328 -2.881 -2.986
H -0.578 -0.591 -0.657
H 0.278 -3.506 -1.506
C 1.458 -1.173 -0.463

Rotational constants (GHz): 1.234, 0.396, 0.377